Distorted molecules: calculated positions (Å) and forces (eV/Å, ±0.009); atoms in the order of the SMILES, hydrogens last

# CC(=O)C[SiH2][SiH3]

Energy above the relaxed shape: 3.687 eV

Positions:
C1 -1.351 0.239 2.104
C2 -1.217 -0.439 0.564
O3 -1.965 -0.080 -0.267
C4 0.294 -1.151 0.313
Si5 1.330 -0.091 -0.249
Si6 0.610 0.696 -2.390
H7 -2.190 0.756 2.023
H8 -1.490 -0.522 2.752
H9 -0.497 0.730 2.258
H10 0.520 -1.412 1.348
H11 -0.089 -1.936 -0.248
H12 1.722 1.092 0.365
H13 2.909 -0.821 -0.492
H14 1.688 1.291 -3.212
H15 -0.535 1.804 -2.188
H16 0.249 -0.387 -3.356

Forces:
C1 0.310 -3.894 -4.787
C2 2.982 2.154 3.602
O3 -0.954 -0.575 -1.587
C4 -8.720 -3.749 5.723
Si5 8.423 3.863 -6.876
Si6 -0.661 0.762 -0.050
H7 -3.368 2.762 -0.136
H8 -0.188 -2.412 2.300
H9 3.141 2.133 0.706
H10 0.134 -0.725 -0.142
H11 0.347 -1.813 -1.153
H12 0.057 1.483 1.575
H13 -2.362 0.938 0.346
H14 0.140 0.314 0.360
H15 1.152 -1.289 -0.327
H16 -0.432 0.050 0.444

# C=C(CO/C=C\CO)c1ccc(N)cc1

Energy above the relaxed shape: 2.420 eV

Positions:
C1 -0.298 -2.822 1.580
C2 0.096 -1.465 1.464
C3 0.197 -0.564 2.635
O4 -0.429 0.701 2.357
C5 -1.642 0.633 1.903
C6 -2.154 1.369 0.927
C7 -1.335 2.361 0.103
O8 -1.323 1.945 -1.208
C9 0.599 -0.998 0.193
C10 0.070 -1.503 -1.005
C11 0.501 -0.887 -2.273
C12 1.456 0.075 -2.269
N13 1.902 0.506 -3.496
C14 2.005 0.619 -1.116
C15 1.516 -0.006 0.085
H16 -0.293 -3.418 0.810
H17 -0.649 -3.065 2.585
H18 -0.422 -1.026 3.484
H19 1.165 -0.449 2.924
H20 -2.331 0.060 2.503
H21 -3.205 1.356 0.697
H22 -1.722 3.291 0.113
H23 -0.279 2.335 0.539
H24 -0.921 1.012 -1.325
H25 -0.769 -2.182 -0.928
H26 0.032 -1.325 -3.165
H27 1.211 0.396 -4.291
H28 2.311 1.417 -3.478
H29 2.686 1.250 -1.180
H30 2.007 0.433 0.979

Forces:
C1 0.456 7.083 4.864
C2 -0.215 -4.195 -0.068
C3 -4.876 -1.120 0.558
O4 3.692 0.429 0.640
C5 -3.062 -0.196 -0.079
C6 0.637 1.638 -0.613
C7 2.504 -4.470 1.996
O8 0.895 -2.222 -2.555
C9 -1.084 -0.655 -1.314
C10 0.661 2.025 -1.907
C11 -2.684 -3.636 2.912
C12 0.704 1.060 -1.104
N13 -0.858 0.028 -2.299
C14 -7.465 -7.967 1.841
C15 3.403 3.616 0.058
H16 0.073 -3.332 -3.763
H17 -0.028 -0.553 -0.577
H18 1.072 0.410 -0.864
H19 2.603 0.914 0.883
H20 -0.152 -0.679 0.078
H21 -0.217 -0.336 0.166
H22 -1.238 3.078 0.179
H23 -1.206 0.449 -0.448
H24 -0.949 2.341 0.698
H25 0.138 -0.118 -0.457
H26 0.511 0.604 0.200
H27 1.353 0.280 1.547
H28 0.097 0.371 -0.214
H29 5.903 5.673 -0.029
H30 -0.671 -0.522 -0.330

# CC[C@@H](C)OC(=O)CCN

Energy above the relaxed shape: 0.999 eV

Positions:
C1 -0.460 -3.199 1.273
C2 -0.876 -1.874 0.649
C3 0.134 -1.365 -0.365
C4 0.232 -2.211 -1.613
O5 -0.271 -0.049 -0.817
C6 0.066 0.983 -0.031
O7 0.676 0.871 1.006
C8 -0.418 2.286 -0.611
C9 0.039 3.483 0.200
N10 1.494 3.602 0.140
H11 0.521 -3.114 1.741
H12 -0.414 -3.999 0.535
H13 -1.169 -3.500 2.042
H14 -0.981 -1.122 1.430
H15 -1.844 -1.973 0.152
H16 1.109 -1.264 0.113
H17 1.126 -1.624 -2.537
H18 0.595 -3.207 -1.367
H19 -0.746 -2.305 -2.085
H20 -0.049 2.357 -1.634
H21 -1.507 2.237 -0.663
H22 -0.348 3.392 1.220
H23 -0.395 4.381 -0.238
H24 1.904 2.869 0.705
H25 1.788 4.482 0.540

Forces:
C1 0.033 -0.019 0.009
C2 -0.019 -0.073 -0.075
C3 0.246 0.233 -0.210
C4 2.326 1.530 -2.331
O5 -0.025 -0.009 0.051
C6 0.019 -0.010 0.038
O7 -0.019 -0.005 -0.039
C8 -0.008 0.018 0.012
C9 0.000 -0.010 -0.003
N10 0.004 -0.004 0.010
H11 -0.016 -0.003 -0.013
H12 -0.002 0.004 0.011
H13 -0.010 -0.004 0.009
H14 0.016 0.015 -0.019
H15 -0.023 0.001 0.004
H16 -0.016 -0.008 0.002
H17 -2.876 -1.908 2.958
H18 0.195 0.107 -0.180
H19 0.172 0.143 -0.212
H20 0.001 -0.004 -0.016
H21 0.011 -0.002 0.000
H22 0.000 -0.001 0.008
H23 0.002 -0.002 -0.004
H24 -0.006 0.011 -0.009
H25 -0.002 -0.003 -0.001

# CC#C[C@@H]1C[C@H]1c1ccco1

Energy above the relaxed shape: 1.767 eV

Positions:
C1 -2.291 2.976 2.510
C2 -1.815 2.037 1.597
C3 -1.396 1.265 0.771
C4 -0.890 0.274 -0.210
C5 -1.238 -1.162 -0.106
C6 0.030 -0.706 0.183
C7 1.223 -1.000 -0.575
C8 1.387 -1.933 -1.705
C9 2.662 -1.742 -2.300
C10 3.259 -0.781 -1.459
O11 2.452 -0.366 -0.468
H12 -2.716 3.896 2.160
H13 -3.163 2.498 3.138
H14 -1.514 3.256 3.243
H15 -0.793 0.702 -1.256
H16 -1.881 -1.424 0.758
H17 -1.460 -1.650 -1.054
H18 0.457 -0.644 1.301
H19 0.604 -2.703 -2.067
H20 3.195 -2.271 -3.016
H21 4.212 -0.326 -1.485

Forces:
C1 -1.995 0.243 3.959
C2 0.696 -1.040 -1.928
C3 0.372 -1.128 -0.889
C4 -2.478 4.866 -1.441
C5 -4.523 -2.035 -0.176
C6 8.088 -0.160 5.174
C7 2.074 -3.556 -5.201
C8 -2.275 0.363 1.343
C9 0.096 2.365 3.661
C10 -0.964 -1.504 -1.373
O11 -1.566 0.333 0.370
H12 -0.020 0.308 -0.780
H13 1.576 0.808 -0.981
H14 -0.296 -0.138 -0.237
H15 -0.086 -0.705 1.395
H16 0.440 0.023 -0.889
H17 0.153 -0.063 0.413
H18 -1.730 -0.127 -2.051
H19 1.360 1.624 0.805
H20 0.408 -0.747 -1.251
H21 0.671 0.269 0.075